Deprotonation enthalpies (calculated, isolated molecules, 298.15 K, ±0.6 kcal/mol)

CCc1cccc(C(=O)CCO)c1

ion formed	atom	deprotonation enthalpy (kcal/mol)
CCc1cccc(C(=O)[CH-]CO)c1	C	353.4
CCc1cccc(C(=O)CC[O-])c1	O	364.4

CS(=O)(=O)c1cc(F)nc(S)n1

ion formed	atom	deprotonation enthalpy (kcal/mol)
CS(=O)(=O)c1cc(F)nc([S-])n1	S	321.0
[CH2-]S(=O)(=O)c1cc(F)nc(S)n1	C	350.2